# Computed bond strengths of SC=C=CCC1CC1 (gas phase, 298.15 K, ±1.9 kJ/mol)

bond: radicals formed; bond dissociation enthalpy (kJ/mol)
- C-S: [SH] + [CH]=C=CCC1CC1; 269.2
- C-C: [CH]=C=CS + [CH2]C1CC1; 305.9
- S-H: [S]C=C=CCC1CC1 + [H]; 333.0
- C-H: SC=C=C[CH]C1CC1 + [H]; 350.6
- C-H: SC=C=[C]CC1CC1 + [H]; 352.3
- C-C: [CH2]C=C=CS + [CH]1CC1; 358.2
- C-H: S[C]=C=CCC1CC1 + [H]; 370.2
- C-H: SC=C=CC[C]1CC1 + [H]; 448.0
- C-H: SC=C=CCC1[CH]C1 + [H]; 455.0